Enthalpies of isomers (calculated, isolated molecules, 298.15 K):

**C9H14BN3O6S3 (±1.3 kJ/mol)**

| isomer | ΔH relative to the lowest isomer listed (kJ/mol) |
| --- | --- |
| CC(C)OB(O)[C@@H](S)O[C@]1([N+](=O)[O-])NS[C@H](SC=O)[C@@H]1C#N | 0 |
| CC(C)OB(O)[C@@H](S)O[C@@]1([N+](=O)[O-])NS[C@@H](SC=O)[C@H]1C#N | 1 |
| CC(C)OB(O)[C@@H](S)O[C@@]1([N+](=O)[O-])NS[C@@H](SC=O)[C@@H]1C#N | 19 |
| CC(C)OB(O)[C@@H](S)O[C@]1([N+](=O)[O-])NS[C@@H](SC=O)[C@H]1C#N | 36 |

**C8H9BrS (±0.8 kJ/mol)**

| isomer | ΔH relative to the lowest isomer listed (kJ/mol) |
| --- | --- |
| Br[C@@H]1CC[C@H]1c1cccs1 | 0 |
| Br[C@@H]1CC[C@@H]1c1cccs1 | 10 |

**C14H18N4O4S (±1.4 kJ/mol)**

| isomer | ΔH relative to the lowest isomer listed (kJ/mol) |
| --- | --- |
| C[C@@H](c1ccncc1)[C@@H]([C@@H](NO)Oc1ccccn1)S(N)(=O)=O | 0 |
| C[C@@H](c1ccncc1)[C@H]([C@H](NO)Oc1ccccn1)S(N)(=O)=O | 16 |
| C[C@@H](c1ccncc1)[C@H]([C@@H](NO)Oc1ccccn1)S(N)(=O)=O | 17 |
| C[C@@H](c1ccncc1)[C@@H]([C@H](NO)Oc1ccccn1)S(N)(=O)=O | 22 |

**C7H12N2OS (±0.9 kJ/mol)**

| isomer | ΔH relative to the lowest isomer listed (kJ/mol) |
| --- | --- |
| C[S@@](=O)[C@@](N)(C#N)CC1CC1 | 0 |
| C[S@@](=O)[C@](N)(C#N)CC1CC1 | 6 |

**C9H18O (±0.8 kJ/mol)**

| isomer | ΔH relative to the lowest isomer listed (kJ/mol) |
| --- | --- |
| CC[C@H]1CC[C@H](CO)CC1 | 0 |
| CC[C@H]1CC[C@@H](CO)CC1 | 7 |

**C14H23N5O2S (±1.3 kJ/mol)**

| isomer | ΔH relative to the lowest isomer listed (kJ/mol) |
| --- | --- |
| C(=N/OCS[C@@]12CCCCN[C@@H]1CCOCC2)/c1cnn[nH]1 | 0 |
| C(=N/OCS[C@@]12CCCCN[C@H]1CCOCC2)/c1cnn[nH]1 | 4 |
| C(=N\OCS[C@@]12CCCCN[C@@H]1CCOCC2)/c1cnn[nH]1 | 6 |
| C(=N\OCS[C@@]12CCCCN[C@H]1CCOCC2)/c1cnn[nH]1 | 21 |

**C10H12 (±0.8 kJ/mol)**

| isomer | ΔH relative to the lowest isomer listed (kJ/mol) |
| --- | --- |
| C#C[C@@H]1CCC[C@@H](C#C)C1 | 0 |
| C#C[C@@H]1CCC[C@H](C#C)C1 | 0 |

**C9H21O4P (±3 kJ/mol)**

| isomer | ΔH relative to the lowest isomer listed (kJ/mol) |
| --- | --- |
| COP(=O)(OC)O[C@@H](C)CCC(C)C | 0 |
| COP(=O)(C[C@@H](O)CC(C)(C)C)OC | 59 |